**Electron affinities of radicals (computed, gas phase, 298.15 K, ±2 kJ/mol)**

radical	anion	electron affinity (kJ/mol)
[CH2]S(=O)(=O)c1cc(Br)cc(CO)c1	[CH2-]S(=O)(=O)c1cc(Br)cc(CO)c1	258.5
CS(=O)(=O)c1cc(Br)cc(C[O])c1	CS(=O)(=O)c1cc(Br)cc(C[O-])c1	267.9
N#Cc1nc(C[NH])cc(C(F)(F)F)n1	N#Cc1nc(C[NH-])cc(C(F)(F)F)n1	194.7
[CH2]C(=O)Oc1ccc([N+](=O)[O-])[nH]1	[CH2-]C(=O)Oc1ccc([N+](=O)[O-])[nH]1	284.3
CC(=O)OC1=CC=C([N+](=O)[O-])[N]1	CC(=O)Oc1ccc([N+](=O)[O-])[n-]1	335.5
COC(=O)[C]1CCC(OC)C1	COC(=O)[C-]1CCC(OC)C1	139.8
O=C([S])CF	O=C([S-])CF	308.4
O=C(S)[CH]F	O=C(S)[CH-]F	207.6
N[CH]C(=O)Nc1cccc(C(=O)O)c1	N[CH-]C(=O)Nc1cccc(C(=O)O)c1	150.9
NCC(=O)[N]c1cccc(C(=O)O)c1	NCC(=O)[N-]c1cccc(C(=O)O)c1	299.2
O=C([CH]CO)OCO	O=C([CH-]CO)OCO	226.4
[O]CCC(=O)OCO	O=C(CC[O-])OCO	221.0